A relaxed molecule, calculated positions (pm). Atoms in the order of the SMILES, hydrogens last

{"atoms": ["C", "C", "C", "C", "C", "O", "N", "C", "C", "H", "H", "H", "H", "H", "H", "H", "H", "H", "H", "H", "H", "H"],
 "positions": [[178.9, -124.1, 91.9], [74.2, -15.1, 70.5], [13.6, 26.7, 204.1], [-33.4, -64.6, -24.6], [9.0, -102.8, -167.7], [91.1, -175.7, -217.5], [-85.2, -19.8, -221.4], [-132.3, 35.1, -93.8], [-108.5, 183.7, -79.1], [132.8, -212.0, 137.3], [223.9, -154.8, -2.2], [257.1, -88.8, 159.1], [123.9, 71.4, 25.5], [-32.9, -59.4, 252.6], [90.7, 65.0, 270.9], [-62.4, 103.8, 192.9], [-87.1, -147.8, 21.6], [-106.9, 2.7, -317.1], [-237.0, 11.0, -74.6], [-3.7, 208.4, -94.9], [-138.4, 218.8, 19.6], [-167.5, 238.3, -152.9]]}

Bonds of each atom but hydrogen, with their lengths:
C1: C2 152.6, H10 109.1, H11 108.7, H12 109.0
C2: C1 152.6, C3 152.5, C4 151.9, H13 109.4
C3: C2 152.5, H14 109.2, H15 109.0, H16 108.8
C4: C2 151.9, C5 154.1, C8 156.6, H17 109.3
C5: C4 154.1, O6 120.6, N7 136.6
O6: C5 120.6
N7: C5 136.6, C8 146.7, H18 100.7
C8: C4 156.6, N7 146.7, C9 151.2, H19 109.1
C9: C8 151.2, H20 108.8, H21 108.9, H22 109.1

Double bond: C5=O6

SMILES: CC(C)[C@@H]1C(=O)N[C@@H]1C